Geometry and vibrations, calculated (gas phase, Å, at the energy minimum)

c1c[nH]c(NC[C@@]23CCCNCC[C@@H]2[C@@H]2CCC[C@H]2C3)c1, C18H29N3:

Frequencies (harmonic, cm-1): 24, 34, 59, 65, 93, 101, 128, 143, 161, 186, 210, 227, 243, 266, 288, 305, 321, 338, 359, 373, 409, 428, 453, 487, 521, 535, 553, 594, 623, 630, 632, 678, 694, 710, 721, 745, 760, 770, 778, 814, 829, 845, 860, 879, 894, 897, 906, 912, 935, 959, 970, 986, 993, 1002, 1004, 1022, 1033, 1044, 1054, 1088, 1099, 1100, 1111, 1111, 1118, 1137, 1141, 1151, 1158, 1166, 1182, 1198, 1214, 1227, 1242, 1252, 1260, 1268, 1275, 1280, 1285, 1288, 1297, 1311, 1312, 1325, 1326, 1328, 1338, 1350, 1362, 1373, 1377, 1384, 1394, 1403, 1410, 1415, 1420, 1428, 1463, 1473, 1484, 1491, 1494, 1496, 1502, 1503, 1508, 1513, 1518, 1520, 1523, 1535, 1631, 2954, 2971, 2974, 2990, 3008, 3012, 3017, 3030, 3038, 3046, 3052, 3052, 3056, 3064, 3067, 3078, 3080, 3083, 3087, 3089, 3099, 3100, 3116, 3249, 3263, 3280, 3520, 3564, 3689
Zero-point energy: 285.4 kcal/mol
Entropy at 298.15 K (vibrations below 60 cm^-1 counted as 60): 588.0 J/(mol K)
Rotational constants (GHz): 0.388, 0.205, 0.151

50
C18H29N3
C 5.133 -0.424 2.262
C 4.812 -1.472 3.080
N 3.496 -1.802 2.835
C 2.983 -0.975 1.873
N 1.638 -1.095 1.504
C 1.181 -0.086 0.559
C -0.299 -0.270 0.195
C -1.150 -0.241 1.464
C -1.006 1.067 2.250
C -2.338 1.719 2.580
N -3.190 1.785 1.399
C -2.584 2.390 0.213
C -2.118 1.382 -0.851
C -0.672 0.861 -0.842
C -0.343 0.145 -2.159
C -0.786 0.515 -3.567
C -0.623 -0.833 -4.329
C -0.528 -1.951 -3.248
C -0.945 -1.235 -1.972
C -0.481 -1.626 -0.577
C 3.975 -0.105 1.488
H 6.094 0.057 2.208
H 5.395 -2.014 3.802
H 2.948 -2.454 3.363
H 1.439 -2.025 1.159
H 1.332 0.885 1.032
H 1.785 -0.091 -0.358
H -0.864 -1.085 2.091
H -2.195 -0.383 1.186
H -0.448 0.909 3.173
H -0.419 1.782 1.672
H -2.140 2.712 3.010
H -2.868 1.136 3.336
H -4.039 2.276 1.632
H -3.356 3.001 -0.257
H -1.766 3.077 0.470
H -2.834 0.559 -0.849
H -2.238 1.890 -1.811
H -0.012 1.722 -0.690
H 0.745 0.006 -2.195
H -0.203 1.317 -4.018
H -1.833 0.819 -3.575
H 0.275 -0.822 -4.946
H -1.464 -1.002 -4.999
H -1.144 -2.815 -3.493
H 0.503 -2.298 -3.150
H -2.035 -1.127 -1.976
H 0.474 -2.156 -0.653
H -1.178 -2.286 -0.059
H 3.888 0.661 0.738

c1c[nH]c(NC[C@@]23CCCNCC[C@@H]2[C@H]2CCC[C@@H]2C3)c1, C18H29N3:

Frequencies (harmonic, cm-1): 25, 44, 58, 70, 98, 124, 137, 160, 177, 203, 214, 233, 260, 285, 301, 311, 337, 348, 389, 400, 405, 438, 463, 474, 496, 537, 549, 594, 615, 620, 649, 655, 696, 704, 735, 747, 766, 782, 810, 845, 852, 854, 859, 876, 893, 897, 911, 915, 952, 958, 966, 976, 992, 996, 1009, 1027, 1041, 1043, 1056, 1086, 1092, 1109, 1111, 1134, 1139, 1142, 1150, 1154, 1163, 1174, 1184, 1194, 1206, 1229, 1237, 1257, 1267, 1276, 1281, 1285, 1288, 1293, 1300, 1307, 1310, 1320, 1326, 1332, 1339, 1358, 1371, 1378, 1384, 1393, 1400, 1409, 1412, 1417, 1424, 1426, 1470, 1475, 1484, 1488, 1491, 1499, 1501, 1503, 1505, 1512, 1519, 1525, 1542, 1595, 1638, 2944, 2951, 2960, 2992, 2992, 3009, 3021, 3023, 3026, 3029, 3033, 3039, 3040, 3047, 3053, 3063, 3066, 3071, 3076, 3079, 3087, 3098, 3114, 3247, 3262, 3278, 3339, 3541, 3690
Zero-point energy: 285.6 kcal/mol
Entropy at 298.15 K (vibrations below 60 cm^-1 counted as 60): 577.5 J/(mol K)
Rotational constants (GHz): 0.447, 0.209, 0.176

50
C18H29N3
C -4.264 2.910 1.491
C -4.956 1.863 0.951
N -4.031 0.944 0.496
C -2.763 1.404 0.734
N -1.668 0.669 0.304
C -0.376 1.201 0.683
C 0.782 0.194 0.556
C 0.951 -0.604 1.864
C -0.259 -1.230 2.560
C -0.856 -2.493 1.950
N -1.524 -2.254 0.666
C -0.809 -2.761 -0.504
C 0.580 -2.171 -0.678
C 0.681 -0.649 -0.787
C 1.945 -0.254 -1.541
C 2.077 -0.196 -3.054
C 3.256 0.805 -3.254
C 3.490 1.503 -1.880
C 2.218 1.172 -1.118
C 2.074 1.059 0.384
C -2.868 2.626 1.361
H -4.701 3.783 1.943
H -6.011 1.683 0.856
H -4.237 0.129 -0.049
H -1.750 -0.331 0.486
H -0.383 1.568 1.722
H -0.172 2.072 0.053
H 1.723 -1.366 1.724
H 1.377 0.107 2.578
H 0.056 -1.488 3.574
H -1.053 -0.486 2.669
H -0.083 -3.264 1.849
H -1.595 -2.883 2.652
H -2.437 -2.685 0.685
H -0.712 -3.855 -0.468
H -1.410 -2.515 -1.381
H 0.971 -2.595 -1.608
H 1.245 -2.538 0.106
H -0.187 -0.283 -1.344
H 2.777 -0.859 -1.147
H 1.158 0.206 -3.485
H 2.271 -1.159 -3.524
H 4.158 0.290 -3.583
H 3.012 1.535 -4.024
H 3.680 2.570 -1.986
H 4.349 1.061 -1.370
H 1.403 1.793 -1.511
H 2.939 0.527 0.793
H 1.981 2.005 0.922
H -2.049 3.243 1.684

c1c[nH]c(NC[C@@]23CCCNCC[C@H]2[C@@H]2CCC[C@@H]2C3)c1, C18H29N3:

Frequencies (harmonic, cm-1): 11, 27, 44, 56, 75, 101, 136, 161, 179, 221, 225, 246, 257, 273, 294, 327, 331, 376, 383, 396, 423, 461, 481, 487, 508, 511, 570, 588, 612, 629, 632, 668, 692, 708, 724, 748, 761, 787, 804, 821, 855, 866, 867, 870, 883, 894, 910, 917, 929, 938, 954, 971, 993, 1013, 1015, 1025, 1038, 1043, 1056, 1072, 1079, 1090, 1094, 1110, 1120, 1128, 1139, 1151, 1166, 1183, 1189, 1195, 1201, 1210, 1224, 1246, 1256, 1262, 1276, 1286, 1292, 1301, 1310, 1316, 1325, 1330, 1335, 1336, 1346, 1349, 1362, 1373, 1377, 1383, 1387, 1389, 1400, 1411, 1423, 1430, 1440, 1484, 1486, 1489, 1492, 1494, 1496, 1498, 1500, 1507, 1512, 1512, 1523, 1533, 1624, 2934, 3002, 3006, 3013, 3017, 3021, 3022, 3026, 3027, 3030, 3033, 3036, 3046, 3051, 3063, 3064, 3067, 3071, 3074, 3077, 3092, 3093, 3101, 3244, 3257, 3277, 3568, 3580, 3680
Zero-point energy: 285.6 kcal/mol
Entropy at 298.15 K (vibrations below 60 cm^-1 counted as 60): 581.0 J/(mol K)
Rotational constants (GHz): 0.429, 0.205, 0.169

50
C18H29N3
C -3.514 -4.373 1.040
C -4.246 -3.266 1.384
N -3.404 -2.182 1.348
C -2.147 -2.581 0.983
N -1.123 -1.621 0.898
C -1.077 -0.897 -0.381
C -0.408 0.483 -0.309
C -1.198 1.348 0.685
C -0.543 2.645 1.176
C 0.199 2.544 2.506
N 1.446 1.788 2.466
C 1.296 0.331 2.430
C 1.742 -0.246 1.092
C 1.127 0.438 -0.117
C 1.661 -0.098 -1.448
C 3.061 0.391 -1.856
C 2.918 0.776 -3.332
C 1.520 1.389 -3.390
C 0.676 0.450 -2.521
C -0.475 1.086 -1.729
C -2.182 -3.940 0.775
H -3.891 -5.378 0.973
H -5.283 -3.159 1.645
H -3.630 -1.245 1.625
H -0.237 -2.062 1.093
H -0.614 -1.506 -1.166
H -2.114 -0.740 -0.684
H -1.471 0.739 1.549
H -2.139 1.599 0.185
H 0.125 3.063 0.419
H -1.332 3.386 1.327
H 0.452 3.555 2.828
H -0.499 2.132 3.252
H 2.002 2.050 3.265
H 0.259 0.047 2.630
H 1.900 -0.114 3.223
H 2.827 -0.123 1.013
H 1.564 -1.326 1.072
H 1.440 1.485 -0.055
H 1.639 -1.191 -1.438
H 3.323 1.278 -1.273
H 3.839 -0.351 -1.687
H 2.953 -0.120 -3.956
H 3.701 1.451 -3.676
H 1.543 2.385 -2.937
H 1.134 1.497 -4.403
H 0.305 -0.368 -3.141
H -0.323 2.166 -1.658
H -1.454 0.927 -2.185
H -1.349 -4.546 0.462

CC(=O)n1nnc2nccc(/C=N/O)c21, C8H7N5O2:

Frequencies (harmonic, cm-1): 20, 50, 70, 128, 143, 154, 198, 232, 261, 310, 332, 340, 413, 439, 498, 553, 563, 572, 584, 614, 627, 684, 730, 798, 805, 878, 895, 953, 981, 999, 1007, 1041, 1066, 1067, 1112, 1138, 1215, 1278, 1291, 1306, 1332, 1378, 1401, 1415, 1442, 1456, 1471, 1481, 1532, 1600, 1632, 1664, 1803, 3073, 3152, 3184, 3187, 3218, 3222, 3834
Zero-point energy: 98.4 kcal/mol
Entropy at 298.15 K (vibrations below 60 cm^-1 counted as 60): 470.6 J/(mol K)
Rotational constants (GHz): 0.774, 0.573, 0.330

22
C8H7N5O2
C -3.380 -1.310 0.241
C -1.911 -1.146 -0.002
O -1.180 -2.036 -0.352
N -1.407 0.158 0.203
N -2.321 1.146 0.528
N -1.731 2.264 0.644
C -0.380 2.074 0.402
N 0.519 3.050 0.449
C 1.758 2.648 0.191
C 2.113 1.326 -0.099
C 1.174 0.297 -0.143
C 1.598 -1.078 -0.428
N 2.853 -1.323 -0.465
O 3.077 -2.664 -0.755
C -0.145 0.720 0.114
H -3.642 -0.993 1.247
H -3.616 -2.358 0.093
H -3.948 -0.690 -0.448
H 2.524 3.411 0.211
H 3.146 1.085 -0.295
H 0.864 -1.853 -0.592
H 4.035 -2.727 -0.744